Computed enthalpies of isomers (gas phase, 298.15 K)

C6H13NOS (±0.19 kcal/mol):

isomer: ΔH relative to the lowest isomer listed (kcal/mol)
C[S@@](=O)C[C@@H](N)C1CC1: 0.0
C[S@@](=O)C[C@H](N)C1CC1: 0.6

C9H9ClF2N2 (±0.2 kcal/mol):

N#CC#C[C@@]1(Cl)CCC[C@@]1(N)C(F)F: 1.4
N#CC#C[C@@]1(Cl)CCC[C@]1(N)C(F)F: 0.0

C10H8ClN (±0.2 kcal/mol):

C#C[C@@H]1N[C@H]1c1ccc(Cl)cc1: 0.0
C#C[C@@H]1N[C@@H]1c1ccc(Cl)cc1: 1.3

C5H10N2O2S2 (±0.5 kcal/mol):

CS(=O)(=O)NC(=S)NC1CC1: 9.5
CC(=O)CNC(=S)N[S@@](C)=O: 0.9
C=C(C)NC(=S)NS(C)(=O)=O: 0.0
C=CCNC(=S)NS(C)(=O)=O: 3.2

C8H4F3N3O2S (±0.7 kcal/mol):

FC(F)(F)Oc1cccc(Oc2ncsn2)n1: 0.0
CC(=O)c1ncc2snnc2c1OC(F)(F)F: 24.0
FC(F)(F)Oc1ccc(/C=N/c2cnon2)s1: 68.1

C7H11NO3 (±0.2 kcal/mol):

O=C[C@@H]1CCC[C@H](C(=O)O)N1: 0.7
O=C[C@@H]1CCC[C@@H](C(=O)O)N1: 0.0

C8H11ClN2 (±0.5 kcal/mol):

CC(C)(C)c1ccc(Cl)nn1: 32.5
C=C[C@@H](CCl)N/C=C/CC#N: 47.1
CC(C)(C)c1ncc(Cl)cn1: 11.3
CC(C)(C)c1ccnnc1Cl: 36.7
CC(C)(C)c1nnccc1Cl: 36.5
CC(C)(C)c1nccc(Cl)n1: 7.7
CC(C)c1cc(N)nc(Cl)c1: 0.0
CC(C)c1c(N)cncc1Cl: 12.3
CN(C)c1ncccc1CCl: 21.7
NC[C@@H](Cl)c1ccc(N)cc1: 8.0
CC(C)(C)c1ccnc(Cl)n1: 9.2
CC(C)(N)c1ccc(Cl)nc1: 10.9

C16H27NO4S (±0.3 kcal/mol):

CCO[C@@H](O[C@H]1CC[C@@H](OCC)NC1)[C@@H](OC)c1ccsc1: 3.8
CCO[C@@H](O[C@@H]1CC[C@@H](OCC)NC1)[C@@H](OC)c1ccsc1: 2.4
CCO[C@@H](O[C@@H]1CC[C@H](OCC)NC1)[C@@H](OC)c1ccsc1: 0.0